## Bond strengths of CC(C)C1CC1Oc1ccc2c(c1)CC2 (calculated, gas phase, 298.15 K, machine-learned potential, ±0.6 kcal/mol)

bond,radicals formed,bond dissociation enthalpy (kcal/mol)
C-O,CC(C)C1[CH]C1 + [O]c1ccc2c(c1)CC2,73.5
C-C,[CH3] + C[CH]C1CC1Oc1ccc2c(c1)CC2,86.0
C-O,CC(C)C1CC1[O] + [c]1ccc2c(c1)CC2,87.8
C-H,CC(C)C1CC1Oc1ccc2c(c1)[CH]C2 + [H],92.3
C-H,CC(C)C1CC1Oc1ccc2c(c1)C[CH]2 + [H],92.4
C-H,C[C](C)C1CC1Oc1ccc2c(c1)CC2 + [H],95.0
C-C,C[CH]C + [CH]1CC1Oc1ccc2c(c1)CC2,97.6
C-H,[CH2]C(C)C1CC1Oc1ccc2c(c1)CC2 + [H],102.3
C-H,CC(C)C1C[C]1Oc1ccc2c(c1)CC2 + [H],103.5
C-H,CC(C)[C]1CC1Oc1ccc2c(c1)CC2 + [H],106.4
C-H,CC(C)C1[CH]C1Oc1ccc2c(c1)CC2 + [H],108.9
C-H,CC(C)C1CC1Oc1c[c]c2c(c1)CC2 + [H],112.3
C-H,CC(C)C1CC1Oc1[c]c2c(cc1)CC2 + [H],112.3
C-H,CC(C)C1CC1Oc1[c]cc2c(c1)CC2 + [H],112.7